**Computed conformers of C(=C\[C@@H]1C[C@H]1C1CCC1)/c1ccccc1 (isolated molecules, atoms numbered as in the SMILES, hydrogens last, ±0.004 eV)**

| conformer | shape | energy above the lowest (eV) |
| --- | --- | --- |
| 1 | C1-C2-C3-C4 -147°; C4-C5-C6-C7 140°; C2-C1-C10-C11 -11° | 0.000 |
| 2 | C1-C2-C3-C4 92°; C4-C5-C6-C7 -95°; C2-C1-C10-C11 -164° | 0.073 |
| 3 | C1-C2-C3-C4 51°; C4-C5-C6-C7 37°; C2-C1-C10-C11 13° | 0.074 |
| 4 | C1-C2-C3-C4 53°; C4-C5-C6-C7 140°; C2-C1-C10-C11 -165° | 0.078 |
| 5 | C1-C2-C3-C4 48°; C4-C5-C6-C7 -78°; C2-C1-C10-C11 -164° | 0.112 |